# Computed bond dissociation enthalpies (isolated molecules, 298.15 K, machine-learned potential, ±0.5 kcal/mol)

## CC(=O)CC(=O)C[N+](=O)[O-]

| bond | radicals formed | bond dissociation enthalpy (kcal/mol) |
| --- | --- | --- |
| C-N | [CH2]C(=O)CC(C)=O + O=[N+][O-] | 51.9 |
| C-C | C[C]=O + [CH2]C(=O)C[N+](=O)[O-] | 77.0 |
| C-C | [CH2]C(C)=O + O=[C]C[N+](=O)[O-] | 79.9 |
| C-C | CC(=O)C[C]=O + [CH2][N+](=O)[O-] | 81.5 |
| C-C | [CH3] + O=[C]CC(=O)C[N+](=O)[O-] | 87.1 |
| C-H | CC(=O)[CH]C(=O)C[N+](=O)[O-] + [H] | 91.7 |
| C-H | CC(=O)CC(=O)[CH][N+](=O)[O-] + [H] | 94.9 |
| C-H | [CH2]C(=O)CC(=O)C[N+](=O)[O-] + [H] | 97.0 |

## CC(CCCN)Cc1ccccc1

| bond | radicals formed | bond dissociation enthalpy (kcal/mol) |
| --- | --- | --- |
| C-C | C[CH]CCCN + [CH2]c1ccccc1 | 76.0 |
| C-C | [CH2]CC(C)Cc1ccccc1 + [CH2]N | 81.4 |
| C-N | [CH2]CCC(C)Cc1ccccc1 + [NH2] | 85.4 |
| C-H | CC([CH]c1ccccc1)CCCN + [H] | 87.9 |
| C-C | C[CH]Cc1ccccc1 + [CH2]CCN | 87.9 |
| C-C | [CH3] + NCCC[CH]Cc1ccccc1 | 88.9 |
| C-C | [CH2]C(C)Cc1ccccc1 + [CH2]CN | 89.0 |
| C-H | CC(CC[CH]N)Cc1ccccc1 + [H] | 91.9 |
| C-H | C[C](CCCN)Cc1ccccc1 + [H] | 96.5 |
| C-H | CC([CH]CCN)Cc1ccccc1 + [H] | 98.1 |
| C-H | CC(C[CH]CN)Cc1ccccc1 + [H] | 98.9 |
| N-H | CC(CCC[NH])Cc1ccccc1 + [H] | 99.4 |
| C-H | [CH2]C(CCCN)Cc1ccccc1 + [H] | 101.7 |
| C-C | [CH2]C(C)CCCN + [c]1ccccc1 | 103.3 |
| C-H | CC(CCCN)Cc1[c]cccc1 + [H] | 112.5 |
| C-H | CC(CCCN)Cc1c[c]ccc1 + [H] | 112.5 |
| C-H | CC(CCCN)Cc1cc[c]cc1 + [H] | 112.8 |

## Cc1nc(CN)c[nH]1

| bond | radicals formed | bond dissociation enthalpy (kcal/mol) |
| --- | --- | --- |
| C-N | [CH2]c1c[nH]c(C)n1 + [NH2] | 74.6 |
| C-H | Cc1nc([CH]N)c[nH]1 + [H] | 81.9 |
| C-H | [CH2]c1nc(CN)c[nH]1 + [H] | 89.8 |
| N-H | CC1=NC(CN)=C[N]1 + [H] | 91.4 |
| N-H | Cc1nc(C[NH])c[nH]1 + [H] | 100.0 |
| C-C | Cc1n[c]c[nH]1 + [CH2]N | 102.0 |
| C-C | [CH3] + NCc1c[nH][c]n1 | 109.6 |
| C-H | Cc1nc(CN)[c][nH]1 + [H] | 120.1 |